Computed bond strengths (isolated molecules, 298.15 K, ±1.9 kJ/mol)

**NCN1C=CCC1**

| bond | radicals formed | bond dissociation enthalpy (kJ/mol) |
| --- | --- | --- |
| C-N | amino radical ([NH2]) + [CH2]N1C=CCC1 | 332.2 |
| C-N | [CH2]N + C1=C[N]CC1 | 256.3 |
| N-H | [NH]CN1C=CCC1 + hydrogen atom ([H]) | 423.4 |
| C-H | N[CH]N1C=CCC1 + hydrogen atom ([H]) | 385.1 |
| C-H | NCN1[C]=CCC1 + hydrogen atom ([H]) | 482.8 |
| C-H | NCN1C=[C]CC1 + hydrogen atom ([H]) | 488.2 |
| C-H | NCN1C=C[CH]C1 + hydrogen atom ([H]) | 338.7 |
| C-H | NCN1[CH]CC=C1 + hydrogen atom ([H]) | 372.6 |

**CCCc1ccsn1**

| bond | radicals formed | bond dissociation enthalpy (kJ/mol) |
| --- | --- | --- |
| C-C | methyl radical ([CH3]) + [CH2]Cc1ccsn1 | 376.4 |
| C-C | ethyl radical ([CH2]C) + [CH2]c1ccsn1 | 329.0 |
| C-C | [CH2]CC + [c]1ccsn1 | 431.0 |
| C-H | [CH2]CCc1ccsn1 + hydrogen atom ([H]) | 424.5 |
| C-H | C[CH]Cc1ccsn1 + hydrogen atom ([H]) | 413.9 |
| C-H | CC[CH]c1ccsn1 + hydrogen atom ([H]) | 370.8 |
| C-H | CCCc1[c]csn1 + hydrogen atom ([H]) | 485.3 |
| C-H | CCCc1c[c]sn1 + hydrogen atom ([H]) | 488.1 |

**C#Cc1cccc(N)c1**

| bond | radicals formed | bond dissociation enthalpy (kJ/mol) |
| --- | --- | --- |
| C-C | [C]#C + Nc1c[c]ccc1 | 584.0 |
| C-N | C#Cc1c[c]ccc1 + amino radical ([NH2]) | 436.7 |
| C-H | [C]#Cc1cccc(N)c1 + hydrogen atom ([H]) | 545.1 |
| C-H | C#Cc1[c]ccc(N)c1 + hydrogen atom ([H]) | 480.8 |
| C-H | C#Cc1c[c]cc(N)c1 + hydrogen atom ([H]) | 471.6 |
| C-H | C#Cc1cc[c]c(N)c1 + hydrogen atom ([H]) | 474.7 |
| N-H | C#Cc1cccc([NH])c1 + hydrogen atom ([H]) | 383.2 |
| C-H | C#Cc1[c]c(N)ccc1 + hydrogen atom ([H]) | 479.1 |